Bond dissociation enthalpies (calculated, gas phase, 298.15 K, some bonds left out, machine-learned potential, ±0.5 kcal/mol)

CC1CC1OC(F)(F)F

bond	radicals formed	bond dissociation enthalpy (kcal/mol)
C-F	CC1CC1O[C](F)F + [F]	128.3
C-H	CC1[CH]C1OC(F)(F)F + [H]	109.3
C-O	CC1[CH]C1 + [O]C(F)(F)F	107.1
C-H	CC1C[C]1OC(F)(F)F + [H]	106.7
C-H	C[C]1CC1OC(F)(F)F + [H]	106.1
C-C	[CH3] + FC(F)(F)OC1[CH]C1	99.5
C-H	[CH2]C1CC1OC(F)(F)F + [H]	99.1
C-O	CC1CC1[O] + F[C](F)F	91.1

CC(C)C(O)C=CCl

bond	radicals formed	bond dissociation enthalpy (kcal/mol)
C-H	CC(C)C(O)[C]=CCl + [H]	109.6
C-H	CC(C)C(O)C=[C]Cl + [H]	108.5
O-H	CC(C)C([O])C=CCl + [H]	106.5
C-H	[CH2]C(C)C(O)C=CCl + [H]	101.9
C-C	CC(C)[CH]O + [CH]=CCl	98.9
C-H	C[C](C)C(O)C=CCl + [H]	97.6
C-Cl	[CH]=CC(O)C(C)C + [Cl]	95.0
C-C	[CH3] + C[CH]C(O)C=CCl	89.3
C-H	CC(C)[C](O)C=CCl + [H]	81.9
C-O	CC(C)[CH]C=CCl + [OH]	80.9
C-C	C[CH]C + O[CH]C=CCl	69.9

C=CCCPS

bond	radicals formed	bond dissociation enthalpy (kcal/mol)
C-H	[CH]=CCCPS + [H]	111.3
C-H	C=[C]CCPS + [H]	107.8
C-C	[CH]=C + [CH2]CPS	98.7
C-H	C=CC[CH]PS + [H]	96.6
C-H	C=C[CH]CPS + [H]	84.5
P-H	C=CCC[P]S + [H]	76.6
S-H	C=CCCP[S] + [H]	75.8
C-C	[CH2]C=C + [CH2]PS	70.7
P-S	C=CCC[PH] + [SH]	70.1
C-P	[CH2]CC=C + [PH]S	67.7

CC1(N)OCCO1

bond	radicals formed	bond dissociation enthalpy (kcal/mol)
C-H	[CH2]C1(N)OCCO1 + [H]	104.0
N-H	CC1([NH])OCCO1 + [H]	103.5
C-H	CC1(N)O[CH]CO1 + [H]	95.3
C-N	C[C]1OCCO1 + [NH2]	89.4
C-C	[CH3] + N[C]1OCCO1	88.9

C=NC(=O)CC(F)(F)F

bond	radicals formed	bond dissociation enthalpy (kcal/mol)
C-F	C=NC(=O)C[C](F)F + [F]	126.3
C-H	[CH]=NC(=O)CC(F)(F)F + [H]	98.9
C-H	C=NC(=O)[CH]C(F)(F)F + [H]	98.7
C-C	[CH2]C(=O)N=C + F[C](F)F	91.8
C-N	C=[N] + O=[C]CC(F)(F)F	73.9
C-C	C=N[C]=O + [CH2]C(F)(F)F	69.2

NCOC(=O)CC1CC1

bond	radicals formed	bond dissociation enthalpy (kcal/mol)
C-H	NCOC(=O)CC1[CH]C1 + [H]	109.1
C-H	NCOC(=O)C[C]1CC1 + [H]	106.5
N-H	[NH]COC(=O)CC1CC1 + [H]	103.9
C-O	NC[O] + O=[C]CC1CC1	99.0
C-H	N[CH]OC(=O)CC1CC1 + [H]	96.9
C-C	[CH2]C(=O)OCN + [CH]1CC1	94.6
C-N	[NH2] + [CH2]OC(=O)CC1CC1	90.3
C-H	NCOC(=O)[CH]C1CC1 + [H]	90.2
C-C	NCO[C]=O + [CH2]C1CC1	88.9
C-O	[CH2]N + [O]C(=O)CC1CC1	86.8

CP(C)NCC(=O)O

bond	radicals formed	bond dissociation enthalpy (kcal/mol)
C-O	CP(C)NC[C]=O + [OH]	108.5
C-H	[CH2]P(C)NCC(=O)O + [H]	97.2
N-H	CP(C)[N]CC(=O)O + [H]	89.8
C-C	[CH2]NP(C)C + O=[C]O	84.6
C-H	CP(C)N[CH]C(=O)O + [H]	78.9
N-P	C[P]C + [NH]CC(=O)O	77.5
C-P	[CH3] + C[P]NCC(=O)O	70.8
C-N	CP(C)[NH] + [CH2]C(=O)O	69.2

C=CN(C)CC(=O)OC

bond	radicals formed	bond dissociation enthalpy (kcal/mol)
C-H	[CH]=CN(C)CC(=O)OC + [H]	112.4
C-H	C=[C]N(C)CC(=O)OC + [H]	106.9
C-H	[CH2]OC(=O)CN(C)C=C + [H]	99.6
C-O	C=CN(C)C[C]=O + C[O]	98.6
C-N	[CH]=C + C[N]CC(=O)OC	97.3
C-H	[CH2]N(C=C)CC(=O)OC + [H]	92.8
C-C	[CH2]N(C)C=C + CO[C]=O	82.6
C-H	C=CN(C)[CH]C(=O)OC + [H]	80.7
C-N	C=C[N]CC(=O)OC + [CH3]	70.6
C-N	C=C[N]C + [CH2]C(=O)OC	64.8